Electron affinities of radicals (calculated, gas phase, 298.15 K, from a machine-learned potential, ±0.5 kcal/mol)

radical,anion,electron affinity (kcal/mol)
CP(C)(=O)[CH]C(=O)CCO,CP(C)(=O)[CH-]C(=O)CCO,67.2
CP(C)(=O)CC(=O)[CH]CO,CP(C)(=O)CC(=O)[CH-]CO,58.9
CP(C)(=O)CC(=O)CC[O],CP(C)(=O)CC(=O)CC[O-],62.1